Distorted molecules, calculated positions (Å), displacements from the relaxed shape (Å), forces (eV/Å, ±0.009) and work on the way back, half of force times distance (eV). Atoms in the order of the SMILES, hydrogens last

NCC[SiH2]c1ccc([N+](=O)[O-])cc1

atom x y z dx dy dz Fx Fy Fz work
N1 -2.337 -1.363 -1.051 0.004 0.076 0.058 2.754 -1.512 -1.118 0.084
C2 -1.446 -0.903 -2.205 -0.012 0.001 -0.079 2.958 3.586 9.847 0.405
C3 -1.542 0.670 -2.127 0.066 0.063 0.090 -0.922 -4.300 0.850 0.128
Si4 -1.422 1.534 -0.560 0.074 0.082 -0.018 -1.687 1.865 -0.618 -0.020
C5 -0.075 0.912 0.419 -0.043 0.114 -0.006 0.928 -2.214 0.130 0.147
C6 0.022 -0.264 1.118 0.150 0.108 -0.075 -5.518 -6.335 4.764 0.935
C7 0.980 -0.882 2.018 0.012 -0.012 0.132 0.985 9.073 -7.484 0.542
C8 2.138 -0.141 1.852 -0.033 0.045 0.055 3.618 4.060 1.015 -0.060
N9 3.398 -0.688 2.706 0.059 0.024 0.187 -7.896 1.338 -3.966 0.588
O10 3.087 -1.674 3.235 -0.098 0.052 0.052 0.392 -4.349 3.684 0.036
O11 4.399 -0.233 2.424 0.006 -0.130 0.013 6.930 2.543 -0.343 0.147
C12 2.434 1.228 1.167 0.121 0.255 0.114 -8.906 -8.031 -0.973 1.618
C13 1.145 1.343 0.145 -0.057 -0.115 -0.228 8.605 7.015 2.957 0.986
H14 -2.122 -2.375 -1.021 0.106 0.066 0.002 -0.848 0.663 0.432 0.023
H15 -3.294 -1.232 -1.248 0.008 0.048 0.135 -1.218 0.017 -0.493 0.038
H16 -1.533 -1.392 -3.034 0.037 -0.031 0.077 -0.899 -2.284 -5.234 0.183
H17 -0.334 -1.104 -1.758 0.082 0.026 0.046 -2.380 -0.027 -1.219 0.126
H18 -0.925 0.909 -2.840 -0.074 -0.120 0.040 4.310 2.179 -3.470 0.360
H19 -2.374 0.774 -2.694 0.203 -0.074 -0.028 -3.572 1.315 -0.946 0.398
H20 -1.427 3.079 -0.861 -0.164 0.182 -0.102 0.436 -1.375 0.394 0.181
H21 -2.601 1.263 0.173 0.131 -0.027 -0.072 -1.115 -0.030 0.719 0.099
H22 -0.999 -0.971 1.335 0.071 -0.071 0.098 2.161 2.415 -1.214 0.069
H23 0.983 -1.618 2.620 0.077 0.148 0.138 -0.848 -5.345 3.704 0.173
H24 3.396 1.509 1.090 0.127 0.037 0.073 2.948 1.351 -0.565 -0.192
H25 1.395 2.413 -0.196 0.093 0.043 0.005 -1.215 -1.616 -0.856 0.093

Sum of the work: 7.085 eV. Energy above the relaxed shape: 7.585 eV

C=C(C)C1C=CCC=C1

atom x y z dx dy dz Fx Fy Fz work
C1 -0.590 1.995 -1.985 0.018 0.023 0.004 0.218 -1.986 1.500 0.018
C2 -0.352 0.821 -1.308 -0.023 -0.029 0.014 -0.484 2.258 -0.629 0.032
C3 -0.273 -0.479 -1.991 -0.062 0.003 0.010 2.686 -0.097 -1.184 0.089
C4 -0.135 0.819 0.212 -0.020 -0.052 0.032 1.587 2.915 -1.995 0.124
C5 1.282 0.450 0.541 0.001 0.017 0.011 -0.423 -0.879 0.288 0.006
C6 1.524 -0.616 1.316 -0.040 -0.023 -0.017 1.939 0.504 -0.216 0.043
C7 0.503 -1.483 1.969 -0.019 -0.048 -0.031 -0.008 3.731 2.122 0.122
C8 -0.872 -0.987 1.697 -0.001 0.001 0.012 -0.417 0.349 -0.998 0.006
C9 -1.136 0.042 0.862 0.016 0.004 -0.019 -2.102 -1.709 1.981 0.039
H10 -0.758 1.970 -3.040 0.006 0.003 0.020 -0.037 0.130 -0.422 0.004
H11 -0.688 2.922 -1.443 0.000 0.001 0.036 0.104 0.148 -0.065 0.001
H12 0.774 -0.881 -1.811 0.001 0.037 0.012 -1.073 0.214 -0.119 -0.003
H13 -0.346 -0.398 -3.093 0.019 -0.008 -0.019 -0.313 -0.002 0.659 0.009
H14 -0.931 -1.198 -1.595 0.013 -0.015 0.004 -0.970 -0.849 0.371 -0.001
H15 -0.239 1.908 0.457 -0.001 -0.005 -0.038 -0.142 -0.704 0.141 0.001
H16 2.099 1.028 0.101 0.012 0.028 0.021 -0.365 -0.153 0.181 0.002
H17 2.601 -0.825 1.511 0.000 0.015 -0.018 -0.943 -0.095 -0.021 0.001
H18 0.657 -2.447 1.709 0.007 0.036 0.002 0.253 -3.257 -0.845 0.059
H19 0.678 -1.415 3.085 0.000 0.009 0.002 -0.120 -0.256 -0.955 0.002
H20 -1.688 -1.524 2.149 -0.005 0.011 0.001 -0.214 -0.052 0.113 0.000
H21 -2.196 0.332 0.698 -0.010 0.024 0.002 0.823 -0.206 0.094 0.006

Sum of the work: 0.560 eV. Energy above the relaxed shape: 0.546 eV